Deprotonation enthalpies of CC(=O)OCCc1ccc(C#N)cc1 (calculated, isolated molecules, 298.15 K, ±0.03 eV):

{"ion_formed": "[CH2-]C(=O)OCCc1ccc(C#N)cc1", "atom": "C", "deprotonation_enthalpy_ev": 15.643}